Calculated bond dissociation enthalpies (isolated molecules, 298.15 K, machine-learned potential, ±3 kJ/mol)

CS(=O)(=O)CS(=O)(=O)O:

| bond | radicals formed | bond dissociation enthalpy (kJ/mol) |
| --- | --- | --- |
| O-H | CS(=O)(=O)CS([O])(=O)=O + [H] (hydrogen atom) | 482 |
| C-H | [CH2]S(=O)(=O)CS(=O)(=O)O + [H] (hydrogen atom) | 440 |
| C-H | CS(=O)(=O)[CH]S(=O)(=O)O + [H] (hydrogen atom) | 438 |
| O-S | CS(=O)(=O)C[S](=O)=O + [OH] (hydroxyl radical) | 399 |
| C-S | [CH2]S(C)(=O)=O + O=[S](=O)O | 335 |
| C-S | [CH3] (methyl radical) + O=[S](=O)CS(=O)(=O)O | 321 |
| C-S | C[S](=O)=O + [CH2]S(=O)(=O)O | 307 |

O=C(NCc1ccccc1)OC[N+](=O)[O-]:

| bond | radicals formed | bond dissociation enthalpy (kJ/mol) |
| --- | --- | --- |
| C-H | O=C(NCc1cc[c]cc1)OC[N+](=O)[O-] + [H] (hydrogen atom) | 473 |
| C-H | O=C(NCc1c[c]ccc1)OC[N+](=O)[O-] + [H] (hydrogen atom) | 472 |
| C-H | O=C(NCc1[c]cccc1)OC[N+](=O)[O-] + [H] (hydrogen atom) | 471 |
| N-H | O=C([N]Cc1ccccc1)OC[N+](=O)[O-] + [H] (hydrogen atom) | 460 |
| C-N | O=[C]OC[N+](=O)[O-] + [NH]Cc1ccccc1 | 450 |
| C-O | O=[C]NCc1ccccc1 + [O]C[N+](=O)[O-] | 419 |
| C-H | O=C(NCc1ccccc1)O[CH][N+](=O)[O-] + [H] (hydrogen atom) | 416 |
| C-C | [CH2]NC(=O)OC[N+](=O)[O-] + [c]1ccccc1 (phenyl radical) | 409 |
| C-O | [O]C(=O)NCc1ccccc1 + [CH2][N+](=O)[O-] | 374 |
| C-N | [NH]C(=O)OC[N+](=O)[O-] + [CH2]c1ccccc1 (benzyl radical) | 363 |
| C-H | O=C(N[CH]c1ccccc1)OC[N+](=O)[O-] + [H] (hydrogen atom) | 352 |
| C-N | [CH2]OC(=O)NCc1ccccc1 + O=[N+][O-] | 252 |

N#Cc1[nH]ncc1S:

| bond | radicals formed | bond dissociation enthalpy (kJ/mol) |
| --- | --- | --- |
| C-C | [C]#N + Sc1[c][nH]nc1 | 578 |
| C-H | N#Cc1[nH]n[c]c1S + [H] (hydrogen atom) | 498 |
| N-H | N#CC1=C(S)C=N[N]1 + [H] (hydrogen atom) | 415 |
| C-S | N#Cc1[c]cn[nH]1 + [SH] (sulfanyl radical) | 397 |
| S-H | N#Cc1[nH]ncc1[S] + [H] (hydrogen atom) | 332 |

CC(=O)Oc1ccc2ccc(S(C)(=O)=O)nc2c1:

| bond | radicals formed | bond dissociation enthalpy (kJ/mol) |
| --- | --- | --- |
| C-H | CC(=O)Oc1ccc2c[c]c(S(C)(=O)=O)nc2c1 + [H] (hydrogen atom) | 486 |
| C-H | CC(=O)Oc1[c]c2nc(S(C)(=O)=O)ccc2cc1 + [H] (hydrogen atom) | 485 |
| C-H | CC(=O)Oc1[c]cc2ccc(S(C)(=O)=O)nc2c1 + [H] (hydrogen atom) | 478 |
| C-H | CC(=O)Oc1c[c]c2ccc(S(C)(=O)=O)nc2c1 + [H] (hydrogen atom) | 475 |
| C-H | CC(=O)Oc1ccc2[c]cc(S(C)(=O)=O)nc2c1 + [H] (hydrogen atom) | 472 |
| C-H | [CH2]S(=O)(=O)c1ccc2ccc(OC(C)=O)cc2n1 + [H] (hydrogen atom) | 438 |
| C-O | CC([O])=O + CS(=O)(=O)c1ccc2cc[c]cc2n1 | 420 |
| C-H | [CH2]C(=O)Oc1ccc2ccc(S(C)(=O)=O)nc2c1 + [H] (hydrogen atom) | 412 |
| C-C | [CH3] (methyl radical) + CS(=O)(=O)c1ccc2ccc(O[C]=O)cc2n1 | 393 |
| C-O | C[C]=O (acetyl radical) + CS(=O)(=O)c1ccc2ccc([O])cc2n1 | 321 |
| C-S | CC(=O)Oc1ccc2cc[c]nc2c1 + C[S](=O)=O | 316 |
| C-S | CC(=O)Oc1ccc2ccc([S](=O)=O)nc2c1 + [CH3] (methyl radical) | 305 |

CSN1CCOC(Cc2ccccc2)C1:

| bond | radicals formed | bond dissociation enthalpy (kJ/mol) |
| --- | --- | --- |
| C-H | CSN1CCOC(Cc2cc[c]cc2)C1 + [H] (hydrogen atom) | 472 |
| C-H | CSN1CCOC(Cc2c[c]ccc2)C1 + [H] (hydrogen atom) | 471 |
| C-H | CSN1CCOC(Cc2[c]cccc2)C1 + [H] (hydrogen atom) | 471 |
| C-C | [CH2]C1CN(SC)CCO1 + [c]1ccccc1 (phenyl radical) | 436 |
| C-H | CSN1C[CH]OC(Cc2ccccc2)C1 + [H] (hydrogen atom) | 409 |
| C-H | CSN1CCO[C](Cc2ccccc2)C1 + [H] (hydrogen atom) | 403 |
| C-H | [CH2]SN1CCOC(Cc2ccccc2)C1 + [H] (hydrogen atom) | 394 |
| C-H | CSN1[CH]COC(Cc2ccccc2)C1 + [H] (hydrogen atom) | 393 |
| C-H | CSN1[CH]C(Cc2ccccc2)OCC1 + [H] (hydrogen atom) | 392 |
| C-H | CSN1CCOC([CH]c2ccccc2)C1 + [H] (hydrogen atom) | 380 |
| C-C | CSN1C[CH]OCC1 + [CH2]c1ccccc1 (benzyl radical) | 326 |
| N-S | C[S] + c1ccc(CC2C[N]CCO2)cc1 | 260 |
| C-S | [CH3] (methyl radical) + [S]N1CCOC(Cc2ccccc2)C1 | 244 |

COC1(Cc2cccc3ccccc23)CCCCC1:

| bond | radicals formed | bond dissociation enthalpy (kJ/mol) |
| --- | --- | --- |
| C-H | COC1(Cc2cc[c]c3ccccc23)CCCCC1 + [H] (hydrogen atom) | 473 |
| C-H | COC1(Cc2cccc3c[c]ccc23)CCCCC1 + [H] (hydrogen atom) | 472 |
| C-H | COC1(Cc2cccc3[c]cccc23)CCCCC1 + [H] (hydrogen atom) | 472 |
| C-H | COC1(Cc2c[c]cc3ccccc23)CCCCC1 + [H] (hydrogen atom) | 471 |
| C-H | COC1(Cc2cccc3cc[c]cc23)CCCCC1 + [H] (hydrogen atom) | 471 |
| C-H | COC1(Cc2[c]ccc3ccccc23)CCCCC1 + [H] (hydrogen atom) | 469 |
| C-H | COC1(Cc2cccc3ccc[c]c23)CCCCC1 + [H] (hydrogen atom) | 464 |
| C-C | [CH2]C1(OC)CCCCC1 + [c]1cccc2ccccc12 | 426 |
| C-H | COC1(Cc2cccc3ccccc23)CC[CH]CC1 + [H] (hydrogen atom) | 414 |
| C-H | COC1(Cc2cccc3ccccc23)C[CH]CCC1 + [H] (hydrogen atom) | 414 |
| C-H | COC1(Cc2cccc3ccccc23)[CH]CCCC1 + [H] (hydrogen atom) | 414 |
| C-H | [CH2]OC1(Cc2cccc3ccccc23)CCCCC1 + [H] (hydrogen atom) | 398 |
| C-H | COC1([CH]c2cccc3ccccc23)CCCCC1 + [H] (hydrogen atom) | 365 |
| C-O | C[O] (methoxy radical) + c1ccc2c(C[C]3CCCCC3)cccc2c1 | 349 |
| C-O | [CH3] (methyl radical) + [O]C1(Cc2cccc3ccccc23)CCCCC1 | 340 |
| C-C | CO[C]1CCCCC1 + [CH2]c1cccc2ccccc12 | 299 |